# Geometry, calculated (gas phase, Å, at the energy minimum)

15
C7H7Br
H 2.3705 -1.4637 0.4278
C 0.5374 -0.4973 -0.1462
C -0.7799 0.9070 1.2991
H 0.7663 -0.4027 1.9927
C 1.6002 -1.5422 -0.3369
C -1.4942 1.4104 0.2217
C -1.1793 0.9497 -1.0519
H 1.1707 -2.5426 -0.2741
H 0.0623 -0.3405 -2.2306
H 2.0729 -1.4445 -1.3122
H -2.2713 2.1438 0.3751
C -0.1747 0.0068 -1.2338
Br -1.1856 1.5169 3.0423
C 0.2263 -0.0338 1.1318
H -1.7215 1.3326 -1.9048
SMILES: Cc1cccc(Br)c1

29
C8H10BN3O7
C 1.9082 2.1284 3.0379
O 2.5056 1.0811 2.4372
H -0.1809 -4.5801 -3.6546
C -0.4594 1.5232 0.5057
C -0.8723 -0.3894 -2.5105
O -1.9266 -2.8093 -3.8531
C 0.6948 1.5439 1.4523
C -1.4014 0.4247 -1.3549
H -0.0526 -1.9782 -1.3023
H 4.1474 1.6832 4.3158
H -2.0935 -2.2746 -0.1291
C -2.1906 -1.7239 -1.0622
H -1.5662 -0.3199 -3.3470
N 1.6892 0.6985 1.3814
C -0.9275 -1.8026 -1.9279
O -2.3932 -0.3325 -0.7601
N -0.1413 -3.8602 -2.9564
H 0.5840 -3.8794 -2.2670
B 2.5736 2.8272 4.2929
H 0.1210 -0.0802 -2.8225
C -1.0552 -2.8594 -3.0074
O -0.2875 0.5914 -0.4367
H -3.0590 -2.0775 -1.6148
O 3.7593 2.4191 4.7903
O -1.3908 2.2689 0.6084
H 1.0965 4.0564 4.4311
H -1.7972 1.4076 -1.5870
O 1.9284 3.8573 4.8688
N 0.7870 2.4560 2.4717
SMILES: NC(=O)[C@@H]1CO[C@@H](OC(=O)c2noc(B(O)O)n2)C1

29
C8H10BN3O7
H 6.7343 -1.3533 -0.2089
O 3.0560 -0.0721 -0.5018
H -4.0349 0.1793 -1.0158
H -3.9332 2.1326 0.2121
C -2.3341 -0.6392 -0.0366
C -0.1346 -1.5384 0.0738
C -2.9523 1.6765 0.1229
N 2.3295 -2.0510 0.1358
H -2.6314 -1.6582 -0.2574
O 5.8627 -0.9646 -0.3135
N -0.7889 2.4585 -0.7228
C 1.3019 -1.1800 -0.0993
N 1.6762 0.0133 -0.4814
H 4.2704 -3.5680 0.5604
C -2.5298 1.0471 1.4696
H -0.4413 1.5159 -0.6774
H -0.1371 3.2020 -0.8950
O -0.9095 -0.5090 -0.3006
H -1.5132 1.3366 1.7396
C 3.3753 -1.3220 -0.1259
O -2.3831 3.9708 -0.1997
C -2.0230 2.8104 -0.2841
O 5.0874 -3.0936 0.3803
C -3.0023 0.4649 -0.8307
O -2.5901 -0.3753 1.2912
H -3.2007 1.2960 2.2849
B 4.8691 -1.8218 -0.0146
O -0.5111 -2.5982 0.4794
H -2.5125 0.6409 -1.7846
SMILES: NC(=O)[C@@H]1CO[C@H](OC(=O)c2noc(B(O)O)n2)C1

20
C5H11N3O
N -0.9642 0.2803 0.7306
H -2.2940 2.9593 1.4946
H -0.8775 -1.6862 1.4414
H -2.3446 2.2307 -0.1216
H 2.4706 -2.0249 -1.4135
N 0.8926 -0.6957 -0.9413
C -2.5832 2.0765 0.9283
C 1.9126 -1.1965 -1.8617
H -0.7482 0.6144 -0.1931
C -0.2149 -0.8500 1.2011
H 3.3239 0.2072 -1.4764
H -3.6556 1.9443 1.0438
H 1.3963 -1.5701 -2.7445
H 0.3064 -0.6086 2.1317
N 2.8487 -0.1831 -2.2792
C -1.8855 0.8785 1.5213
H 1.4055 -2.1421 0.4457
H 2.3575 0.5776 -2.7290
C 0.7798 -1.2853 0.1746
O -2.1261 0.4738 2.6473
SMILES: CC(=O)NC/C=N/CN

20
C5H11N3O
C -2.2979 0.1224 -1.2769
C 1.1522 -0.4968 1.1055
H 0.3764 2.1287 -0.9783
N 1.5952 -0.0915 -0.1127
C 0.6840 -0.0244 -1.2397
H -3.3380 0.4585 0.4218
N -1.4537 1.3153 -1.1449
H -1.7785 -0.7210 -1.7332
H 2.2956 -1.4915 2.5871
O 0.0031 -0.8699 1.2764
H 1.2816 0.0329 -2.1491
H 2.5324 0.2511 -0.2055
H -3.1193 0.3989 -1.9347
H -2.0669 -0.5466 0.6107
N -2.8338 -0.3060 -0.0077
H 3.1281 -0.0752 1.9173
H 0.1026 -0.9399 -1.2630
H 1.7639 0.1222 3.0362
C -0.1905 1.2086 -1.1306
C 2.1637 -0.4758 2.2213
SMILES: CC(=O)NC/C=N\CN

29
C9H19N
C -3.6940 0.8827 0.2887
C -2.5325 0.5792 1.2254
H 2.4671 -1.6903 -1.2422
H -0.4206 1.7216 -0.0975
H 4.4726 -0.2893 -1.7803
H -4.5418 1.2906 0.8374
H -0.6867 -1.1713 2.3079
H 3.0129 0.4569 -2.4076
C 2.7178 -0.7936 -0.6495
H 1.6993 -1.3280 1.6459
C -0.7075 0.7592 -0.5319
C 0.9341 -1.1006 0.9026
C 3.5293 0.1735 -1.4928
H 0.0371 0.4236 2.1029
H 0.6411 -2.0566 0.4305
H -2.1821 1.5053 1.6906
H 0.2326 -0.8346 -1.6389
N 1.5132 -0.2000 -0.0850
H -4.0296 -0.0222 -0.2197
H 3.7451 1.0773 -0.9253
C 0.5283 0.0949 -1.1171
H -1.4143 0.9589 -1.3386
H -2.8829 -0.0603 2.0397
C -1.3479 -0.1029 0.5503
H 3.3305 -1.1312 0.1879
H -1.7059 -1.0273 0.0784
H -3.4160 1.6092 -0.4734
C -0.2785 -0.4773 1.5697
H 0.9793 0.7526 -1.8579
SMILES: CCC1CCN(CC)CC1